**Computed conformers of C#C[C@H]1SC[C@@]2(OC)[C@H](C(N)=O)CN[C@H]12 (isolated molecules, atoms numbered as in the SMILES, hydrogens last, ±0.1 kcal/mol)**

conformer: shape | relative energy (kcal/mol)
1: C5-C6-O7-C8 40°; C6-C9-C10-N11 -83°; C9-C10-N11-H24 23° | 0.00
2: C5-C6-O7-C8 46°; C6-C9-C10-N11 86°; C9-C10-N11-H24 173° | 0.12
3: C5-C6-O7-C8 -176°; C6-C9-C10-N11 23°; C9-C10-N11-H24 -176°; hydrogen bond N11-H···O7 2.12 Å | 0.81
4: C5-C6-O7-C8 35°; C6-C9-C10-N11 -131°; C9-C10-N11-H24 12° | 0.92